# Electron affinities of radicals, calculated (isolated molecules, 298.15 K, machine-learned potential, ±2 kJ/mol)

| radical | anion | electron affinity (kJ/mol) |
| --- | --- | --- |
| [O]C(=O)c1cc([N+](=O)[O-])[nH]n1 | O=C([O-])c1cc([N+](=O)[O-])[nH]n1 | 388.6 |
| O=C(O)C1=N[N]C([N+](=O)[O-])=C1 | O=C(O)c1cc([N+](=O)[O-])[n-]n1 | 479.2 |